Calculated heats of reaction (isolated molecules, 298.15 K, ±0.8 kcal/mol)

| reaction | type | heat of reaction (kcal/mol) | Gibbs energy of reaction (kcal/mol) |
| --- | --- | --- | --- |
| O=[N+]([O-])c1ccc(-n2ccnn2)cc1Cl + Cl → O=[N+]([O-])c1ccc(-n2ccnn2)cc1 + ClCl | reverse of the chlorination of the aromatic ring | 21.5 | 20.9 |
| O=[N+]([O-])c1ccc(-n2ccnn2)c(Cl)c1 + Cl → O=[N+]([O-])c1ccc(-n2ccnn2)cc1 + ClCl | reverse of the chlorination of the aromatic ring | 25.0 | 24.4 |
| Nc1ccc(-n2ccnn2)cc1 + 2 O → O=[N+]([O-])c1ccc(-n2ccnn2)cc1 + 3 [H][H] | reverse of the reduction of the nitro group with hydrogen | 110.3 | 107.1 |
| O=[N+]([O-])c1ccc(-n2ccnn2)c([N+](=O)[O-])c1 + O → O=[N+]([O-])c1ccc(-n2ccnn2)cc1 + O[N+](=O)[O-] | reverse of the nitration of the aromatic ring with nitric acid | 19.9 | 18.5 |
| CC(C)c1ccc(C(C)CCl)o1 + Cl → CC(C)c1ccc(C(C)C)o1 + ClCl | reverse of the chlorination of a saturated carbon | 28.2 | 28.3 |
| CC(C)c1cc(Cl)c(C(C)C)o1 + Cl → CC(C)c1ccc(C(C)C)o1 + ClCl | reverse of the chlorination of the aromatic ring | 27.0 | 27.2 |
| CC(C)c1ccc(C(C)(C)Cl)o1 + Cl → CC(C)c1ccc(C(C)C)o1 + ClCl | reverse of the chlorination of a saturated carbon | 31.2 | 30.7 |
| CC + CCc1ccc(C(C)C)o1 → CC(C)c1ccc(C(C)C)o1 + C | reverse of the exchange of groups with methane | -4.3 | -2.6 |
| CC + CC(C[N+](=O)[O-])S(C)(=O)=O → CC(C)(C[N+](=O)[O-])S(C)(=O)=O + C | reverse of the exchange of groups with methane | -4.3 | -3.1 |
| CC(CCl)(C[N+](=O)[O-])S(C)(=O)=O + Cl → CC(C)(C[N+](=O)[O-])S(C)(=O)=O + ClCl | reverse of the chlorination of a saturated carbon | 25.2 | 24.2 |
| CC(C)(CN)S(C)(=O)=O + 2 O → CC(C)(C[N+](=O)[O-])S(C)(=O)=O + 3 [H][H] | reverse of the reduction of the nitro group with hydrogen | 106.2 | 102.6 |
| CC(C)(C(Cl)[N+](=O)[O-])S(C)(=O)=O + Cl → CC(C)(C[N+](=O)[O-])S(C)(=O)=O + ClCl | reverse of the chlorination of a saturated carbon | 23.3 | 22.2 |
| CC#CCC(C)O + COCCC(=O)O → CC#CCC(C)OC(=O)CCOC + O | reverse of the hydrolysis of the C(=O)-O bond | -2.7 | -0.8 |
| CC#CCC(C)OC(=O)CC(Cl)OC + Cl → CC#CCC(C)OC(=O)CCOC + ClCl | reverse of the chlorination of a saturated carbon | 34.5 | 33.3 |
| CC + CC#CCCOC(=O)CCOC → CC#CCC(C)OC(=O)CCOC + C | reverse of the exchange of groups with methane | -7.0 | -6.1 |
| CC=CCC(C)OC(=O)CCOC → CC#CCC(C)OC(=O)CCOC + [H][H] | reverse of the hydrogenation of the C#C bond to C=C | 38.2 | 28.0 |
| CCC(Cl)C(=O)OC(=O)Cc1ccncc1 + Cl → CCCC(=O)OC(=O)Cc1ccncc1 + ClCl | reverse of the chlorination of a saturated carbon | 26.0 | 25.0 |
| CCCC(=O)OC(=O)Cc1ccncc1Cl + Cl → CCCC(=O)OC(=O)Cc1ccncc1 + ClCl | reverse of the chlorination of the aromatic ring | 29.1 | 28.3 |
| CCCC(=O)OC(=O)Cc1ccnc([N+](=O)[O-])c1 + O → CCCC(=O)OC(=O)Cc1ccncc1 + O[N+](=O)[O-] | reverse of the nitration of the aromatic ring with nitric acid | 27.1 | 25.4 |
| CCCC(=O)OC(=O)Cc1ccnc(Cl)c1 + Cl → CCCC(=O)OC(=O)Cc1ccncc1 + ClCl | reverse of the chlorination of the aromatic ring | 29.2 | 28.7 |
| C=CC1C=CCC(Br)C1 → C=CC1C=CCC=C1 + Br | reverse of the addition of hydrogen bromide to the C=C bond | 16.7 | 5.3 |
| CC(Br)C1C=CCC=C1 → C=CC1C=CCC=C1 + Br | reverse of the addition of hydrogen bromide to the C=C bond | 20.0 | 9.0 |
| C=CC1(Cl)C=CCC=C1 + Cl → C=CC1C=CCC=C1 + ClCl | reverse of the chlorination of a saturated carbon | 31.4 | 30.5 |
| C=C + CC1C=CCC=C1 → C=CC1C=CCC=C1 + C | reverse of the exchange of groups with methane | -4.7 | -4.0 |
| COC(O)(CCC(N)=O)c1ccc(C)cc1 → COC(O)(CCC#N)c1ccc(C)cc1 + O | reverse of the addition of water to the C≡N bond | 20.0 | 8.5 |
| COC(=CCC#N)c1ccc(C)cc1 + O → COC(O)(CCC#N)c1ccc(C)cc1 | reverse of the loss of water | -15.8 | -4.1 |
| C#N + CCCC(O)(OC)c1ccc(C)cc1 → COC(O)(CCC#N)c1ccc(C)cc1 + C | reverse of the exchange of groups with methane | -11.1 | -10.4 |
| COC(O)(CCC#N)c1ccc(C)c(Cl)c1 + Cl → COC(O)(CCC#N)c1ccc(C)cc1 + ClCl | reverse of the chlorination of the aromatic ring | 30.2 | 28.9 |
| Clc1ccc(C2CC2C(Br)CBr)cc1 → Clc1ccc(C2CC2C=CBr)cc1 + Br | reverse of the addition of hydrogen bromide to the C=C bond | 17.8 | 6.8 |
| Clc1ccc(C2CC2C(Cl)CBr)cc1 → Clc1ccc(C2CC2C=CBr)cc1 + Cl | reverse of the addition of hydrogen chloride to the C=C bond | 15.3 | 4.5 |
| O=[N+]([O-])c1cc(Cl)ccc1C1CC1C=CBr + O → Clc1ccc(C2CC2C=CBr)cc1 + O[N+](=O)[O-] | reverse of the nitration of the aromatic ring with nitric acid | 26.6 | 24.3 |
| Clc1ccc(C2CC2C2CC=CCC2Br)cc1 → Clc1ccc(C2CC2C=CBr)cc1 + C=CC=C | reverse of the Diels-Alder reaction with 1,3-butadiene | 42.3 | 27.0 |